# Electron affinities of radicals (computed, gas phase, 298.15 K, ±0.018 eV)

radical	anion	electron affinity (eV)
[S]N1CCN=N1	[S-]N1CCN=N1	1.952